**Enthalpies of isomers, computed (gas phase, 298.15 K, machine-learned potential, ±0.011 eV)**

C15H23N5O2S:

isomer: enthalpy above the lowest of these (eV)
- CO[C@@H](C(=O)c1csnn1)[C@@H]1C[C@@H]2CCNCN[C@H]3NCC[C@]231: 0.512
- CO[C@@H](C(=O)c1csnn1)[C@@H]1C[C@H]2CCNCN[C@H]3NCC[C@]231: 0.264
- CO[C@@H](C(=O)c1csnn1)[C@@H]1C[C@@H]2CCNCN[C@@H]3NCC[C@@]231: 0.169
- CO[C@@H](C(=O)c1csnn1)[C@H]1C[C@@H]2CCNCN[C@@H]3NCC[C@]231: 0.000

C16H22N6OS:

- ON[C@@]1(/C=N\c2cnsn2)CCNC[C@H]1CCCc1ccccn1: 0.301
- ON[C@@]1(/C=N\c2cnsn2)CCNC[C@@H]1CCCc1ccccn1: 0.280
- ON[C@@]1(/C=N/c2cnsn2)CCNC[C@H]1CCCc1ccccn1: 0.031
- ON[C@@]1(/C=N/c2cnsn2)CCNC[C@@H]1CCCc1ccccn1: 0.000

C9H13F:

- C=C(C)[C@@H]1C=CCC[C@@H]1F: 0.036
- C=C(C)[C@@H]1C=CCC[C@H]1F: 0.000

C15H14OS:

- O=C[C@@H](/C=C\c1cccs1)Cc1ccccc1: 0.078
- O=C[C@@H](/C=C/c1cccs1)Cc1ccccc1: 0.000

C6H9BBrN3O3S:

- CCOB(O/C(C)=N/O)c1nsc(Br)n1: 0.099
- CCOB(O/C(C)=N\O)c1nsc(Br)n1: 0.000

C6H7NO2:

- CC#C/C=C(/C)[N+](=O)[O-]: 0.167
- CC#C/C=C(\C)[N+](=O)[O-]: 0.000

C10H19ClO3S2:

- COCS(=O)(=O)[C@@H]1CC[C@H](S)C[C@@H](Cl)CC1: 0.052
- COCS(=O)(=O)[C@@H]1CC[C@@H](S)C[C@H](Cl)CC1: 0.032
- COCS(=O)(=O)[C@@H]1CC[C@H](S)C[C@H](Cl)CC1: 0.025
- COCS(=O)(=O)[C@@H]1CC[C@@H](S)C[C@@H](Cl)CC1: 0.000

C7H9FO:

- C=CCC(=O)/C=C\CF: 0.029
- C=CCC(=O)/C=C/CF: 0.000